Enthalpies of isomers (computed, isolated molecules, 298.15 K)

**C8H14Si (±0.19 kcal/mol)**

| isomer | relative enthalpy (kcal/mol) |
| --- | --- |
| C#C[C@H]1C[C@H]1[Si](C)(C)C | 0.1 |
| C#C[C@H]1C[C@@H]1[Si](C)(C)C | 0.0 |

**C13H17NO3S (±0.3 kcal/mol)**

| isomer | relative enthalpy (kcal/mol) |
| --- | --- |
| Cc1ccoc1C(=O)NC(=O)[C@H]1CCCC[C@@H]1S | 2.7 |
| Cc1ccoc1C(=O)NC(=O)[C@H]1CCCC[C@H]1S | 0.0 |

**C12H16N2O (±0.2 kcal/mol)**

| isomer | relative enthalpy (kcal/mol) |
| --- | --- |
| C=C[C@H](OC/C=C/N)c1ccc(N)cc1 | 1.1 |
| C=C[C@H](OC/C=C\N)c1ccc(N)cc1 | 0.0 |

**C9H12O3S (±0.6 kcal/mol)**

| isomer | relative enthalpy (kcal/mol) |
| --- | --- |
| Cc1cc(C2CC2)c(S(C)(=O)=O)o1 | 32.1 |
| C=Cc1cc(S(C)(=O)=O)oc1CC | 25.4 |
| COc1ccc(S(C)(=O)=O)c(C)c1 | 6.2 |
| Cc1cccc(S(C)(=O)=O)c1CO | 0.0 |

**C9H15NO3 (±0.2 kcal/mol)**

| isomer | relative enthalpy (kcal/mol) |
| --- | --- |
| CC(=O)O/N=C(/C(C)C)[C@H]1C[C@@H]1O | 2.4 |
| CC(=O)O/N=C(\C(C)C)[C@H]1C[C@@H]1O | 1.6 |
| CC(=O)O/N=C(/C(C)C)[C@H]1C[C@H]1O | 1.0 |
| CC(=O)O/N=C(\C(C)C)[C@H]1C[C@H]1O | 0.0 |

**C11H20O2Si (±0.6 kcal/mol)**

| isomer | relative enthalpy (kcal/mol) |
| --- | --- |
| C=CO[C@H](/C=C/CC(C)=O)[Si](C)(C)C | 26.4 |
| C=C(CO/C=C/[Si](C)(C)C)CC(C)=O | 21.1 |
| C[Si](C)(C)/C=C/C(=O)OCC1CCC1 | 13.4 |
| C=C[C@H](OC(=O)C[Si](C)(C)C)C1CC1 | 11.2 |
| C=C[C@H](C[C@@H](C=C)[Si](C)(C)C)C(=O)O | 2.4 |
| C[Si](C)(C)[C@H]1COC(=O)[C@@H]1C1CCC1 | 0.0 |

**C7H9NOS (±0.5 kcal/mol)**

| isomer | relative enthalpy (kcal/mol) |
| --- | --- |
| COc1ccc(SC)cn1 | 2.4 |
| CSc1ccc(CO)cn1 | 0.0 |

**C10H15ClO2 (±0.2 kcal/mol)**

| isomer | relative enthalpy (kcal/mol) |
| --- | --- |
| C=C[C@H]1C[C@H](C(=O)O)C[C@H](C)[C@H]1Cl | 1.6 |
| C=C[C@H]1C[C@H](C(=O)O)C[C@H](C)[C@@H]1Cl | 1.3 |
| C=C[C@H]1C[C@H](C(=O)O)C[C@@H](C)[C@@H]1Cl | 0.6 |
| C=C[C@H]1C[C@H](C(=O)O)C[C@@H](C)[C@H]1Cl | 0.0 |